**Conformers of CC(=O)OC1CCN(CO)CC1, computed (gas phase, atoms numbered as in the SMILES, hydrogens last, machine-learned potential, ±0.004 eV)**

conformer	shape	ΔE (eV)
1	C1-C2-O4-C5 -180°; C2-O4-C5-C6 158°; C7-N8-C9-O10 -68°; N8-C9-O10-H23 -179°; O4 on C5 axial; C9 on N8 axial	0.000
2	C1-C2-O4-C5 -179°; C2-O4-C5-C6 -158°; C7-N8-C9-O10 -69°; N8-C9-O10-H23 152°; O4 on C5 equatorial; C9 on N8 equatorial	0.009
3	C1-C2-O4-C5 -180°; C2-O4-C5-C6 158°; C7-N8-C9-O10 -66°; N8-C9-O10-H23 -85°; O4 on C5 axial; C9 on N8 axial	0.010
4	C1-C2-O4-C5 -178°; C2-O4-C5-C6 64°; C7-N8-C9-O10 -69°; N8-C9-O10-H23 -53°; O4 on C5 equatorial; C9 on N8 equatorial	0.012
5	C1-C2-O4-C5 180°; C2-O4-C5-C6 160°; C7-N8-C9-O10 66°; N8-C9-O10-H23 -75°	0.149